## Conformers of O[C@H]1CNCN[C@H]2[C@H]1[C@H](Cl)CC[C@@H]2F, calculated (gas phase, atoms numbered as in the SMILES, hydrogens last, machine-learned potential, ±0.004 eV)

conformer,shape,energy above the lowest (eV)
1,H15-O1-C2-C3 -67°; N6 on C7 equatorial; C2 on C8 equatorial; Cl10 on C9 axial; F14 on C13 equatorial; hydrogen bond O1-H···N6 2.08 Å,0.000
2,H15-O1-C2-C3 177°; N6 on C7 equatorial; C2 on C8 equatorial; Cl10 on C9 axial; F14 on C13 equatorial,0.077
3,H15-O1-C2-C3 -59°; N6 on C7 equatorial; C2 on C8 equatorial; Cl10 on C9 axial; F14 on C13 equatorial,0.169
4,H15-O1-C2-C3 65°; N6 on C7 equatorial; C2 on C8 equatorial; Cl10 on C9 axial; F14 on C13 equatorial,0.209